# Calculated proton affinities (isolated molecules, 298.15 K, ±1.9 kJ/mol)

## CCC(=O)NCN

| ion formed | atom | proton affinity (kJ/mol) |
| --- | --- | --- |
| CCC(=O)NC[NH3+] | N | 927 |
| CCC(=[OH+])NCN | O | 925 |

## CC(=O)CP

| ion formed | atom | proton affinity (kJ/mol) |
| --- | --- | --- |
| CC(=O)C[PH3+] | P | 863 |
| CC(=[OH+])CP | O | 834 |

## CN(C)c1csc(S)n1

| ion formed | atom | proton affinity (kJ/mol) |
| --- | --- | --- |
| CN(C)c1csc(S)[nH+]1 | N | 924 |
| C[NH+](C)c1csc(S)n1 | N | 924 |
| CN(C)c1csc([SH2+])n1 | S | 778 |

## C=CC(CC=O)C(=O)O

| ion formed | atom | proton affinity (kJ/mol) |
| --- | --- | --- |
| C=CC(CC=O)C(O)=[OH+] | O | 854 |

## CC(=O)OCC(N)CS

| ion formed | atom | proton affinity (kJ/mol) |
| --- | --- | --- |
| CC(=O)OCC([NH3+])CS | N | 945 |

## OCCc1nnco1

| ion formed | atom | proton affinity (kJ/mol) |
| --- | --- | --- |
| OCCc1[nH+]nco1 | N | 900 |
| OCCc1n[nH+]co1 | N | 871 |

## COCC#CCC(C)C

| ion formed | atom | proton affinity (kJ/mol) |
| --- | --- | --- |
| C[OH+]CC#CCC(C)C | O | 818 |

## CSCC#CCC#N

| ion formed | atom | proton affinity (kJ/mol) |
| --- | --- | --- |
| C[SH+]CC#CCC#N | S | 824 |
| CSCC#CCC#[NH+] | N | 781 |

## CSCN(C)C

| ion formed | atom | proton affinity (kJ/mol) |
| --- | --- | --- |
| CSC[NH+](C)C | N | 943 |

## Cc1ccnc(O)c1

| ion formed | atom | proton affinity (kJ/mol) |
| --- | --- | --- |
| Cc1cc[nH+]c(O)c1 | N | 930 |
| Cc1ccnc([OH2+])c1 | O | 747 |